Vibrations, calculated (gas phase, harmonic)

NS(=O)(=O)[C@@H]1CCCC[C@H]1CNc1cnno1, C9H16N4O3S

Harmonic vibrations (cm^-1): 17, 43, 63, 66, 88, 130, 140, 185, 207, 232, 248, 277, 284, 318, 328, 370, 398, 416, 426, 459, 480, 504, 513, 533, 582, 644, 652, 656, 705, 717, 734, 776, 809, 849, 883, 897, 911, 919, 947, 985, 996, 1017, 1050, 1071, 1087, 1091, 1116, 1129, 1137, 1144, 1171, 1177, 1230, 1251, 1264, 1284, 1312, 1318, 1326, 1338, 1371, 1375, 1376, 1390, 1394, 1398, 1402, 1415, 1470, 1485, 1490, 1494, 1500, 1508, 1513, 1592, 1660, 3023, 3024, 3029, 3034, 3038, 3054, 3076, 3084, 3085, 3090, 3108, 3128, 3298, 3536, 3634, 3649
Zero-point energy: 7.353 eV
Entropy at 298.15 K (vibrations below 60 cm^-1 counted as 60): 538.4 J/(mol K)
Rotational constants (GHz): 0.689, 0.281, 0.228

O=C(O)[C@@H](CF)NC1CC1, C6H10FNO2

Harmonic vibrations (cm^-1): 55, 70, 84, 94, 130, 215, 247, 342, 349, 434, 517, 531, 608, 647, 748, 783, 801, 836, 850, 873, 926, 982, 1037, 1052, 1065, 1077, 1113, 1149, 1152, 1192, 1205, 1221, 1249, 1273, 1306, 1327, 1388, 1412, 1423, 1461, 1499, 1507, 1521, 1826, 3060, 3084, 3126, 3148, 3149, 3157, 3240, 3254, 3528, 3769
Zero-point energy: 4.469 eV
Entropy at 298.15 K (vibrations below 60 cm^-1 counted as 60): 422.3 J/(mol K)
Rotational constants (GHz): 1.969, 0.869, 0.731

C[C@@H]1CCCC[C@@H](O)C1, C8H16O

Harmonic vibrations (cm^-1): 92, 124, 181, 234, 283, 289, 313, 350, 359, 385, 455, 479, 512, 607, 772, 802, 831, 860, 909, 928, 969, 979, 1007, 1036, 1066, 1088, 1096, 1116, 1146, 1173, 1192, 1230, 1243, 1277, 1298, 1310, 1326, 1346, 1365, 1380, 1391, 1399, 1403, 1408, 1416, 1446, 1480, 1490, 1494, 1506, 1506, 1507, 1507, 2988, 3002, 3012, 3017, 3022, 3023, 3027, 3042, 3049, 3056, 3066, 3074, 3090, 3097, 3110, 3837
Zero-point energy: 6.315 eV
Entropy at 298.15 K (vibrations below 60 cm^-1 counted as 60): 388.7 J/(mol K)
Rotational constants (GHz): 1.842, 1.580, 0.962

c1cc2c(cn1)NCN2, C6H7N3

Harmonic vibrations (cm^-1): 172, 213, 297, 403, 414, 529, 542, 576, 617, 657, 764, 789, 824, 893, 901, 912, 962, 996, 1050, 1085, 1133, 1184, 1202, 1224, 1273, 1285, 1325, 1369, 1428, 1454, 1477, 1532, 1556, 1649, 1660, 2930, 3100, 3172, 3174, 3204, 3596, 3614
Zero-point energy: 3.542 eV
Entropy at 298.15 K (vibrations below 60 cm^-1 counted as 60): 336.6 J/(mol K)
Rotational constants (GHz): 3.877, 1.587, 1.144

Cc1cnnc2c1N(CCc1cc(/C=N/O)cnn1)CN2, C13H15N7O

Harmonic vibrations (cm^-1): 33, 35, 60, 80, 84, 103, 138, 156, 160, 176, 208, 232, 243, 260, 295, 314, 330, 362, 387, 426, 448, 458, 489, 493, 513, 526, 554, 566, 598, 623, 644, 659, 670, 728, 768, 788, 795, 863, 889, 916, 918, 932, 958, 960, 973, 989, 1003, 1016, 1022, 1037, 1046, 1060, 1065, 1092, 1115, 1127, 1162, 1191, 1206, 1232, 1255, 1271, 1282, 1286, 1306, 1312, 1330, 1352, 1377, 1381, 1415, 1419, 1428, 1433, 1455, 1467, 1474, 1482, 1491, 1499, 1509, 1550, 1578, 1614, 1643, 1677, 1680, 3004, 3032, 3050, 3068, 3087, 3102, 3102, 3127, 3130, 3138, 3171, 3183, 3209, 3604, 3839
Zero-point energy: 7.748 eV
Entropy at 298.15 K (vibrations below 60 cm^-1 counted as 60): 569.6 J/(mol K)
Rotational constants (GHz): 0.498, 0.282, 0.248